## Heats of reaction (computed, isolated molecules, 298.15 K, ±0.8 kcal/mol)

| reaction | type | reaction enthalpy (kcal/mol) |
| --- | --- | --- |
| Cc1ccc(C(=C=O)C(Cl)C2CC2)cc1 + Cl -> Cc1ccc(C(=C=O)CC2CC2)cc1 + ClCl | reverse of the chlorination of a saturated carbon | 30.2 |
| O=C=C(CC1CC1)c1ccc(CCl)cc1 + Cl -> Cc1ccc(C(=C=O)CC2CC2)cc1 + ClCl | reverse of the chlorination of a saturated carbon | 27.6 |